**Calculated electron affinities of radicals (gas phase, 298.15 K, ±2 kJ/mol)**

radical: anion, electron affinity (kJ/mol)
- N[CH]C(=O)C1CCCC1: N[CH-]C(=O)C1CCCC1, 114
- [NH]CC(=O)C1CCCC1: [NH-]CC(=O)C1CCCC1, 126
- N#Cc1nc(C[NH])cs1: N#Cc1nc(C[NH-])cs1, 150
- NCC(=O)[C]1CCCC1: NCC(=O)[C-]1CCCC1, 154
- C=CC(=O)C(=O)[CH]N: C=CC(=O)C(=O)[CH-]N, 156
- C=CC(=O)C(=O)C[NH]: C=CC(=O)C(=O)C[NH-], 186
- C=CC([N]C=Cc1ccc(F)cc1)SC: C=CC([N-]C=Cc1ccc(F)cc1)SC, 192
- CC(C)(C)C=C[C](C#N)C=O: CC(C)(C)C=C[C-](C#N)C=O, 265
- COC([O])(CO)CCCl: COC([O-])(CO)CCCl, 305
- CCC1=Nc2ccc(C=O)cc2[N]1: CCc1nc2ccc(C=O)cc2[n-]1, 345
- Clc1cccc(CC2=CN=N[N]2)c1: Clc1cccc(Cc2cnn[n-]2)c1, 345